Reaction thermochemistry, computed (isolated molecules, 298.15 K, ±0.8 kcal/mol):

reaction: type; heat of reaction (kcal/mol); Gibbs energy of reaction (kcal/mol); log10 K
CC(C)CCc1cccc(C(=O)O)c1 + C = CCC(C)C + Cc1cccc(C(=O)O)c1: exchange of groups with methane; 3.3; -0.1; 0.1
CC(C)CCc1cccc(C(=O)O)c1 + O[N+](=O)[O-] = CC(C)CCc1cccc(C(=O)O)c1[N+](=O)[O-] + O: nitration of the aromatic ring with nitric acid; -22.8; -21.2; 15.5
CC(C)CCc1cccc(C(=O)O)c1 + ClCl = CC(C)C(Cl)Cc1cccc(C(=O)O)c1 + Cl: chlorination of a saturated carbon; -31.5; -30.6; 22.5
CC(C)CCc1cccc(C(=O)O)c1 + ClCl = CC(C)(Cl)CCc1cccc(C(=O)O)c1 + Cl: chlorination of a saturated carbon; -33.6; -32.6; 23.9